Enthalpies of homolysis of CCc1ccc(C(F)(F)F)cn1, computed (gas phase, 298.15 K, machine-learned potential, ±0.02 eV):

bond: radicals formed | enthalpy of homolysis (eV)
C-C: [CH3] + [CH2]c1ccc(C(F)(F)F)cn1 | 3.435
C-C: [CH2]C + FC(F)(F)c1cc[c]nc1 | 4.332
C-C: CCc1cc[c]cn1 + F[C](F)F | 4.791
C-F: CCc1ccc([C](F)F)cn1 + [F] | 5.184
C-H: [CH2]Cc1ccc(C(F)(F)F)cn1 + [H] | 4.424
C-H: C[CH]c1ccc(C(F)(F)F)cn1 + [H] | 3.791
C-H: CCc1[c]cc(C(F)(F)F)cn1 + [H] | 4.916
C-H: CCc1c[c]c(C(F)(F)F)cn1 + [H] | 4.912
C-H: CCc1ccc(C(F)(F)F)[c]n1 + [H] | 4.665